Bond strengths, calculated (gas phase, 298.15 K, ±1.9 kJ/mol):

CC(=O)OCC1CO1

{"bond": "C-H", "radicals_formed": "CC(=O)OC[C]1CO1 + hydrogen atom ([H])", "bond_dissociation_enthalpy_kj_per_mol": 433.4}
{"bond": "C-H", "radicals_formed": "CC(=O)OCC1[CH]O1 + hydrogen atom ([H])", "bond_dissociation_enthalpy_kj_per_mol": 433.2}
{"bond": "C-O", "radicals_formed": "acetyl radical (C[C]=O) + [O]CC1CO1", "bond_dissociation_enthalpy_kj_per_mol": 419.2}
{"bond": "C-H", "radicals_formed": "[CH2]C(=O)OCC1CO1 + hydrogen atom ([H])", "bond_dissociation_enthalpy_kj_per_mol": 412.8}
{"bond": "C-H", "radicals_formed": "CC(=O)O[CH]C1CO1 + hydrogen atom ([H])", "bond_dissociation_enthalpy_kj_per_mol": 401.4}
{"bond": "C-C", "radicals_formed": "[CH2]OC(C)=O + [CH]1CO1", "bond_dissociation_enthalpy_kj_per_mol": 396.6}
{"bond": "C-C", "radicals_formed": "methyl radical ([CH3]) + O=[C]OCC1CO1", "bond_dissociation_enthalpy_kj_per_mol": 396.4}
{"bond": "C-O", "radicals_formed": "CC([O])=O + [CH2]C1CO1", "bond_dissociation_enthalpy_kj_per_mol": 358.1}

CN(CN)c1nnns1

{"bond": "C-N", "radicals_formed": "C[N]CN + [c]1nnns1", "bond_dissociation_enthalpy_kj_per_mol": 444.0}
{"bond": "N-H", "radicals_formed": "CN(C[NH])c1nnns1 + hydrogen atom ([H])", "bond_dissociation_enthalpy_kj_per_mol": 426.9}
{"bond": "C-H", "radicals_formed": "CN([CH]N)c1nnns1 + hydrogen atom ([H])", "bond_dissociation_enthalpy_kj_per_mol": 383.6}
{"bond": "C-H", "radicals_formed": "[CH2]N(CN)c1nnns1 + hydrogen atom ([H])", "bond_dissociation_enthalpy_kj_per_mol": 381.9}
{"bond": "C-N", "radicals_formed": "[CH2]N(C)c1nnns1 + amino radical ([NH2])", "bond_dissociation_enthalpy_kj_per_mol": 339.2}
{"bond": "C-N", "radicals_formed": "methyl radical ([CH3]) + NC[N]c1nnns1", "bond_dissociation_enthalpy_kj_per_mol": 333.6}
{"bond": "C-N", "radicals_formed": "C[N]c1nnns1 + [CH2]N", "bond_dissociation_enthalpy_kj_per_mol": 318.9}

CCc1cnnn1C

{"bond": "C-H", "radicals_formed": "CCc1[c]nnn1C + hydrogen atom ([H])", "bond_dissociation_enthalpy_kj_per_mol": 497.7}
{"bond": "C-C", "radicals_formed": "ethyl radical ([CH2]C) + Cn1[c]cnn1", "bond_dissociation_enthalpy_kj_per_mol": 467.9}
{"bond": "C-H", "radicals_formed": "[CH2]Cc1cnnn1C + hydrogen atom ([H])", "bond_dissociation_enthalpy_kj_per_mol": 425.9}
{"bond": "C-H", "radicals_formed": "[CH2]n1nncc1CC + hydrogen atom ([H])", "bond_dissociation_enthalpy_kj_per_mol": 397.6}
{"bond": "C-N", "radicals_formed": "CCC1=CN=N[N]1 + methyl radical ([CH3])", "bond_dissociation_enthalpy_kj_per_mol": 382.6}
{"bond": "C-H", "radicals_formed": "C[CH]c1cnnn1C + hydrogen atom ([H])", "bond_dissociation_enthalpy_kj_per_mol": 367.0}
{"bond": "C-C", "radicals_formed": "methyl radical ([CH3]) + [CH2]c1cnnn1C", "bond_dissociation_enthalpy_kj_per_mol": 325.8}